**Calculated reaction thermochemistry (isolated molecules, 298.15 K, ±3 kJ/mol)**

reaction	type	reaction enthalpy (kJ/mol)
O=C(O)CCCCCSCCl + Cl -> CSCCCCCC(=O)O + ClCl	reverse of the chlorination of a saturated carbon	119.6
CSC(Cl)CCCCC(=O)O + Cl -> CSCCCCCC(=O)O + ClCl	reverse of the chlorination of a saturated carbon	127.2
CCCCCC(=O)O + CSC -> CSCCCCCC(=O)O + C	reverse of the exchange of groups with methane	-14.2
CCCCCSC + O=C=O -> CSCCCCCC(=O)O	reverse of the loss of carbon dioxide	26.1
CC(=O)OC=COC(N)C(Br)CBr -> C=CC(N)OC=COC(C)=O + BrBr	reverse of the addition of bromine to the C=C bond	114.1
C=CC(N)OC(Br)COC(C)=O -> C=CC(N)OC=COC(C)=O + Br	reverse of the addition of hydrogen bromide to the C=C bond	78.6
C=CC(N)OC(O)COC(C)=O -> C=CC(N)OC=COC(C)=O + O	reverse of the addition of water to the C=C bond	79.4
C=CC(N)(Cl)OC=COC(C)=O + Cl -> C=CC(N)OC=COC(C)=O + ClCl	reverse of the chlorination of a saturated carbon	131.1
ClC1COOC1 + Br -> BrC1COOC1 + Cl	reverse of the exchange of bromine for chlorine	-7.3
ClC1OOCC1Br + Cl -> BrC1COOC1 + ClCl	reverse of the chlorination of a saturated carbon	126.4
ClC1(Br)COOC1 + Cl -> BrC1COOC1 + ClCl	reverse of the chlorination of a saturated carbon	105.9
C1=COOC1 + Br -> BrC1COOC1	reverse of the loss of hydrogen bromide	-61.8